Computed bond strengths (isolated molecules, 298.15 K, ±0.5 kcal/mol):

NCc1ncc(C(F)(F)F)cn1

{"bond": "C-F", "radicals_formed": "NCc1ncc([C](F)F)cn1 + [F]", "bond_dissociation_enthalpy_kcal_per_mol": 119.4}
{"bond": "C-C", "radicals_formed": "NCc1nc[c]cn1 + F[C](F)F", "bond_dissociation_enthalpy_kcal_per_mol": 110.0}
{"bond": "C-H", "radicals_formed": "NCc1n[c]c(C(F)(F)F)cn1 + [H]", "bond_dissociation_enthalpy_kcal_per_mol": 106.9}
{"bond": "N-H", "radicals_formed": "[NH]Cc1ncc(C(F)(F)F)cn1 + [H]", "bond_dissociation_enthalpy_kcal_per_mol": 100.3}
{"bond": "C-C", "radicals_formed": "[CH2]N + FC(F)(F)c1cn[c]nc1", "bond_dissociation_enthalpy_kcal_per_mol": 95.8}
{"bond": "C-N", "radicals_formed": "[NH2] + [CH2]c1ncc(C(F)(F)F)cn1", "bond_dissociation_enthalpy_kcal_per_mol": 76.0}
{"bond": "C-H", "radicals_formed": "N[CH]c1ncc(C(F)(F)F)cn1 + [H]", "bond_dissociation_enthalpy_kcal_per_mol": 74.2}

NCc1ncc(C(N)=O)cn1

{"bond": "N-H", "radicals_formed": "[NH]C(=O)c1cnc(CN)nc1 + [H]", "bond_dissociation_enthalpy_kcal_per_mol": 111.0}
{"bond": "C-H", "radicals_formed": "NCc1n[c]c(C(N)=O)cn1 + [H]", "bond_dissociation_enthalpy_kcal_per_mol": 103.6}
{"bond": "C-C", "radicals_formed": "NCc1nc[c]cn1 + N[C]=O", "bond_dissociation_enthalpy_kcal_per_mol": 101.3}
{"bond": "N-H", "radicals_formed": "[NH]Cc1ncc(C(N)=O)cn1 + [H]", "bond_dissociation_enthalpy_kcal_per_mol": 100.1}
{"bond": "C-N", "radicals_formed": "NCc1ncc([C]=O)cn1 + [NH2]", "bond_dissociation_enthalpy_kcal_per_mol": 98.9}
{"bond": "C-C", "radicals_formed": "[CH2]N + NC(=O)c1cn[c]nc1", "bond_dissociation_enthalpy_kcal_per_mol": 95.5}
{"bond": "C-N", "radicals_formed": "[NH2] + [CH2]c1ncc(C(N)=O)cn1", "bond_dissociation_enthalpy_kcal_per_mol": 75.7}
{"bond": "C-H", "radicals_formed": "N[CH]c1ncc(C(N)=O)cn1 + [H]", "bond_dissociation_enthalpy_kcal_per_mol": 74.4}

NCc1ncc(CO)cn1

{"bond": "O-H", "radicals_formed": "NCc1ncc(C[O])cn1 + [H]", "bond_dissociation_enthalpy_kcal_per_mol": 105.8}
{"bond": "C-H", "radicals_formed": "NCc1n[c]c(CO)cn1 + [H]", "bond_dissociation_enthalpy_kcal_per_mol": 105.7}
{"bond": "C-C", "radicals_formed": "NCc1nc[c]cn1 + [CH2]O", "bond_dissociation_enthalpy_kcal_per_mol": 100.6}
{"bond": "N-H", "radicals_formed": "[NH]Cc1ncc(CO)cn1 + [H]", "bond_dissociation_enthalpy_kcal_per_mol": 100.0}
{"bond": "C-C", "radicals_formed": "[CH2]N + OCc1cn[c]nc1", "bond_dissociation_enthalpy_kcal_per_mol": 95.0}
{"bond": "C-H", "radicals_formed": "NCc1ncc([CH]O)cn1 + [H]", "bond_dissociation_enthalpy_kcal_per_mol": 83.3}
{"bond": "C-O", "radicals_formed": "[CH2]c1cnc(CN)nc1 + [OH]", "bond_dissociation_enthalpy_kcal_per_mol": 81.3}
{"bond": "C-N", "radicals_formed": "[NH2] + [CH2]c1ncc(CO)cn1", "bond_dissociation_enthalpy_kcal_per_mol": 75.9}
{"bond": "C-H", "radicals_formed": "N[CH]c1ncc(CO)cn1 + [H]", "bond_dissociation_enthalpy_kcal_per_mol": 75.7}

NCc1ncc(Cc2ccccc2)cn1

{"bond": "C-H", "radicals_formed": "NCc1ncc(Cc2cc[c]cc2)cn1 + [H]", "bond_dissociation_enthalpy_kcal_per_mol": 113.1}
{"bond": "C-H", "radicals_formed": "NCc1ncc(Cc2c[c]ccc2)cn1 + [H]", "bond_dissociation_enthalpy_kcal_per_mol": 112.7}
{"bond": "C-H", "radicals_formed": "NCc1ncc(Cc2[c]cccc2)cn1 + [H]", "bond_dissociation_enthalpy_kcal_per_mol": 112.7}
{"bond": "C-H", "radicals_formed": "NCc1n[c]c(Cc2ccccc2)cn1 + [H]", "bond_dissociation_enthalpy_kcal_per_mol": 106.1}
{"bond": "N-H", "radicals_formed": "[NH]Cc1ncc(Cc2ccccc2)cn1 + [H]", "bond_dissociation_enthalpy_kcal_per_mol": 99.8}
{"bond": "C-C", "radicals_formed": "[CH2]N + [c]1ncc(Cc2ccccc2)cn1", "bond_dissociation_enthalpy_kcal_per_mol": 95.0}
{"bond": "C-C", "radicals_formed": "NCc1nc[c]cn1 + [CH2]c1ccccc1", "bond_dissociation_enthalpy_kcal_per_mol": 92.7}
{"bond": "C-C", "radicals_formed": "[CH2]c1cnc(CN)nc1 + [c]1ccccc1", "bond_dissociation_enthalpy_kcal_per_mol": 91.0}
{"bond": "C-H", "radicals_formed": "NCc1ncc([CH]c2ccccc2)cn1 + [H]", "bond_dissociation_enthalpy_kcal_per_mol": 83.1}
{"bond": "C-H", "radicals_formed": "N[CH]c1ncc(Cc2ccccc2)cn1 + [H]", "bond_dissociation_enthalpy_kcal_per_mol": 76.4}
{"bond": "C-N", "radicals_formed": "[NH2] + [CH2]c1ncc(Cc2ccccc2)cn1", "bond_dissociation_enthalpy_kcal_per_mol": 76.0}

NCc1ncc(Cl)cn1

{"bond": "C-H", "radicals_formed": "NCc1n[c]c(Cl)cn1 + [H]", "bond_dissociation_enthalpy_kcal_per_mol": 107.4}
{"bond": "N-H", "radicals_formed": "[NH]Cc1ncc(Cl)cn1 + [H]", "bond_dissociation_enthalpy_kcal_per_mol": 100.2}
{"bond": "C-Cl", "radicals_formed": "NCc1nc[c]cn1 + [Cl]", "bond_dissociation_enthalpy_kcal_per_mol": 96.9}
{"bond": "C-C", "radicals_formed": "[CH2]N + Clc1cn[c]nc1", "bond_dissociation_enthalpy_kcal_per_mol": 95.7}
{"bond": "C-N", "radicals_formed": "[NH2] + [CH2]c1ncc(Cl)cn1", "bond_dissociation_enthalpy_kcal_per_mol": 75.6}
{"bond": "C-H", "radicals_formed": "N[CH]c1ncc(Cl)cn1 + [H]", "bond_dissociation_enthalpy_kcal_per_mol": 75.4}

NCc1ncc(N)cn1

{"bond": "C-H", "radicals_formed": "NCc1n[c]c(N)cn1 + [H]", "bond_dissociation_enthalpy_kcal_per_mol": 105.4}
{"bond": "C-N", "radicals_formed": "NCc1nc[c]cn1 + [NH2]", "bond_dissociation_enthalpy_kcal_per_mol": 104.9}
{"bond": "N-H", "radicals_formed": "[NH]Cc1ncc(N)cn1 + [H]", "bond_dissociation_enthalpy_kcal_per_mol": 99.8}
{"bond": "C-C", "radicals_formed": "[CH2]N + Nc1cn[c]nc1", "bond_dissociation_enthalpy_kcal_per_mol": 95.3}
{"bond": "N-H", "radicals_formed": "[NH]c1cnc(CN)nc1 + [H]", "bond_dissociation_enthalpy_kcal_per_mol": 91.4}
{"bond": "C-H", "radicals_formed": "N[CH]c1ncc(N)cn1 + [H]", "bond_dissociation_enthalpy_kcal_per_mol": 77.2}
{"bond": "C-N", "radicals_formed": "[NH2] + [CH2]c1ncc(N)cn1", "bond_dissociation_enthalpy_kcal_per_mol": 74.7}